## Computed molecules in contact (gas phase, best geometry found, against the relaxed molecules far apart, from a machine-learned potential, ±0.1 kcal/mol)

pair: energy gained on contact (kcal/mol)
- O=C=C/C=C/Cl with N: 3.8
- N[C@@](O)(Cl)C[SiH3] with NC=O: 9.3
- C1=CC1C1CC1 with C1CCOC1: 3.7